A relaxed molecule, calculated positions (Å). Atoms in the order of the SMILES, hydrogens last

23
C7H12O4
C 2.215 0.620 0.333
O 1.103 0.376 -0.518
C -0.128 0.213 0.168
O -0.066 -0.798 1.123
C -1.187 -0.062 -0.897
C -1.097 -1.374 -1.631
C 0.139 -2.086 -1.946
O -0.710 -2.537 -0.871
C -0.472 1.515 0.867
C -0.501 1.644 2.322
O -1.712 1.538 1.563
H 2.130 1.585 0.837
H 3.090 0.632 -0.308
H 2.316 -0.166 1.080
H -0.225 -1.636 0.661
H -2.154 -0.011 -0.395
H -1.154 0.744 -1.631
H -1.947 -1.569 -2.276
H 1.079 -1.660 -1.629
H 0.159 -2.754 -2.796
H -0.278 2.396 0.262
H -0.329 2.616 2.766
H -0.273 0.774 2.920

Bonds of each atom but hydrogen, with their lengths:
C1: O2 1.421, H12 1.092, H13 1.085, H14 1.089
O2: C1 1.421, C3 1.419
C3: O2 1.419, O4 1.392, C5 1.527, C9 1.517
O4: C3 1.392, H15 0.970
C5: C3 1.527, C6 1.506, H16 1.091, H17 1.091
C6: C5 1.506, C7 1.461, O8 1.442, H18 1.085
C7: C6 1.461, O8 1.442, H19 1.080, H20 1.081
O8: C6 1.442, C7 1.442
C9: C3 1.517, C10 1.461, O11 1.422, H21 1.086
C10: C9 1.461, O11 1.433, H22 1.082, H23 1.080
O11: C9 1.422, C10 1.433

SMILES: CO[C@](O)(C[C@H]1CO1)[C@@H]1CO1